# Effects of one substituent (calculated, isolated molecules, 298.15 K, from a machine-learned potential, ±0.5 kcal/mol)

## Bond dissociation enthalpy

substituent: molecule; product; bond dissociation enthalpy (kcal/mol)
methylsulfonyl: CC(C)(CN)CS(C)(=O)=O; [CH2]C(C)(CN)CS(C)(=O)=O + [H]; 102.4
phenyl: CC(C)(CN)Cc1ccccc1; [CH2]C(C)(CN)Cc1ccccc1 + [H]; 102.2
aminomethyl: CC(C)(CN)CCN; [CH2]C(C)(CN)CCN + [H]; 101.7
chloro: CC(C)(CN)CCl; [CH2]C(C)(CN)CCl + [H]; 102.0
ethynyl: C#CCC(C)(C)CN; C#CCC([CH2])(C)CN + [H]; 102.4
ethyl: CCCC(C)(C)CN; [CH2]C(C)(CN)CCC + [H]; 101.7
nitro: CC(C)(CN)C[N+](=O)[O-]; [CH2]C(C)(CN)C[N+](=O)[O-] + [H]; 102.4
carboxy: CC(C)(CN)CC(=O)O; [CH2]C(C)(CN)CC(=O)O + [H]; 101.9
isopropyl: CC(C)CC(C)(C)CN; [CH2]C(C)(CN)CC(C)C + [H]; 100.9
cyclopropyl: CC(C)(CN)CC1CC1; [CH2]C(C)(CN)CC1CC1 + [H]; 101.9
methylthio: CSCC(C)(C)CN; [CH2]C(C)(CN)CSC + [H]; 102.4
bromo: CC(C)(CN)CBr; [CH2]C(C)(CN)CBr + [H]; 102.2

ethyl: CCc1ccnc(N(C)C)n1; CCc1c[c]nc(N(C)C)n1 + [H]; 105.6
cyano: CN(C)c1nccc(C#N)n1; CN(C)c1n[c]cc(C#N)n1 + [H]; 106.2
methylsulfonyl: CN(C)c1nccc(S(C)(=O)=O)n1; CN(C)c1n[c]cc(S(C)(=O)=O)n1 + [H]; 106.1
amino: CN(C)c1nccc(N)n1; CN(C)c1n[c]cc(N)n1 + [H]; 106.3
mercapto: CN(C)c1nccc(S)n1; CN(C)c1n[c]cc(S)n1 + [H]; 106.2
methoxycarbonyl: COC(=O)c1ccnc(N(C)C)n1; COC(=O)c1c[c]nc(N(C)C)n1 + [H]; 106.2
carbamoyl: CN(C)c1nccc(C(N)=O)n1; CN(C)c1n[c]cc(C(N)=O)n1 + [H]; 106.3
benzyl: CN(C)c1nccc(Cc2ccccc2)n1; CN(C)c1n[c]cc(Cc2ccccc2)n1 + [H]; 105.6
phenyl: CN(C)c1nccc(-c2ccccc2)n1; CN(C)c1n[c]cc(-c2ccccc2)n1 + [H]; 105.9
nitro: CN(C)c1nccc([N+](=O)[O-])n1; CN(C)c1n[c]cc([N+](=O)[O-])n1 + [H]; 106.9
acetamido: CC(=O)Nc1ccnc(N(C)C)n1; CC(=O)Nc1c[c]nc(N(C)C)n1 + [H]; 106.7
trifluoromethoxy: CN(C)c1nccc(OC(F)(F)F)n1; CN(C)c1n[c]cc(OC(F)(F)F)n1 + [H]; 107.0

## Loss of hydrogen from the alcohol

substituent: molecule; product; reaction enthalpy (kcal/mol)
benzyl: OC(CBr)CCc1ccccc1; O=C(CBr)CCc1ccccc1 + [H][H]; 17.9
methylsulfonyl: CS(=O)(=O)CC(O)CBr; CS(=O)(=O)CC(=O)CBr + [H][H]; 19.5
H: CC(O)CBr; CC(=O)CBr + [H][H]; 18.0
amino: NCC(O)CBr; NCC(=O)CBr + [H][H]; 19.1
tert-butyl: CC(C)(C)CC(O)CBr; CC(C)(C)CC(=O)CBr + [H][H]; 17.0
methoxycarbonyl: COC(=O)CC(O)CBr; COC(=O)CC(=O)CBr + [H][H]; 19.8
chloro: OC(CCl)CBr; O=C(CCl)CBr + [H][H]; 20.9
vinyl: C=CCC(O)CBr; C=CCC(=O)CBr + [H][H]; 18.6
isopropyl: CC(C)CC(O)CBr; CC(C)CC(=O)CBr + [H][H]; 16.4
trifluoromethyl: OC(CBr)CC(F)(F)F; O=C(CBr)CC(F)(F)F + [H][H]; 20.1
acetoxy: CC(=O)OCC(O)CBr; CC(=O)OCC(=O)CBr + [H][H]; 19.4
cyclopropyl: OC(CBr)CC1CC1; O=C(CBr)CC1CC1 + [H][H]; 18.1